Proton affinities (computed, isolated molecules, 298.15 K, machine-learned potential, ±2 kJ/mol)

**CC(=NO)c1cccs1**

ion formed: atom; proton affinity (kJ/mol)
CC(=[NH+]O)c1cccs1: N; 895.3
CC(=N[OH2+])c1cccs1: O; 768.3

**CC(=O)CC(=NO)c1ccc(Cl)cc1**

CC(=O)CC(=[NH+]O)c1ccc(Cl)cc1: N; 903.2
CC(=[OH+])CC(=NO)c1ccc(Cl)cc1: O; 854.4

**CC(=O)CC(Cc1ccc(Cl)cc1)=NO**

CC(=O)CC(Cc1ccc(Cl)cc1)=[NH+]O: N; 909.5

**CC(=O)CC(S)=NO**

CC(=O)CC(S)=[NH+]O: N; 890.0
CC(=O)CC([SH2+])=NO: S; 785.1
CC(=O)CC(S)=N[OH2+]: O; 753.9

**CC(=O)CCC(=NO)OC(C)=O**

CC(=O)CCC(=[NH+]O)OC(C)=O: N; 910.3
CC(=O)OC(CCC(C)=[OH+])=NO: O; 892.0
CC(=O)CCC(=NO)OC(C)=[OH+]: O; 890.2

**CC(=O)CCC(Cc1ccccc1)=NO**

CC(=O)CCC(Cc1ccccc1)=[NH+]O: N; 945.3

**CC(=O)CCC=NO**

CC(=O)CCC=[NH+]O: N; 905.6
CC(=[OH+])CCC=NO: O; 854.6

**CC(=O)NC(C)=NO**

CC(=O)NC(C)=[NH+]O: N; 908.7
CC(=[OH+])NC(C)=NO: O; 894.5

**CC(=O)NC(C[SiH3])=NO**

CC(=O)NC(C[SiH3])=[NH+]O: N; 918.2
CC(=[OH+])NC(C[SiH3])=NO: O; 900.5

**CC(=O)NCC=NO**

CC(=[OH+])NCC=NO: O; 902.5
CC(=O)NCC=[NH+]O: N; 901.9

**CC(=O)OC(C)=NO**

CC(=O)OC(C)=[NH+]O: N; 883.2
CC(=[OH+])OC(C)=NO: O; 824.6

**CC(=O)OC(CCc1ccccc1)=NO**

CC(=O)OC(CCc1ccccc1)=[NH+]O: N; 916.5
CC(=[OH+])OC(CCc1ccccc1)=NO: O; 872.0